Calculated conformers of CCN(C=O)CP(C)C (gas phase, atoms numbered as in the SMILES, hydrogens last, machine-learned potential, ±0.1 kcal/mol)

| conformer | shape | relative energy (kcal/mol) |
| --- | --- | --- |
| 1 | C1-C2-N3-C4 88°; C2-N3-C4-O5 2°; C2-N3-C6-P7 -74°; N3-C6-P7-C8 -75° | 0.00 |
| 2 | C1-C2-N3-C4 -90°; C2-N3-C4-O5 170°; C2-N3-C6-P7 99°; N3-C6-P7-C8 53° | 0.03 |
| 3 | C1-C2-N3-C4 -102°; C2-N3-C4-O5 -179°; C2-N3-C6-P7 -83°; N3-C6-P7-C8 -69° | 0.13 |
| 4 | C1-C2-N3-C4 -78°; C2-N3-C4-O5 1°; C2-N3-C6-P7 -68°; N3-C6-P7-C8 -71° | 0.19 |
| 5 | C1-C2-N3-C4 -88°; C2-N3-C4-O5 -2°; C2-N3-C6-P7 103°; N3-C6-P7-C8 -71° | 1.70 |